## Isomers (computed, gas phase, 298.15 K, ±0.2 kcal/mol)

### C12H20O

isomer: relative enthalpy (kcal/mol)
C1C[C@H]2CCC[C@]23COCC[C@H]3C1: 0.0
C1C[C@H]2CCC[C@@]23COCC[C@H]3C1: 2.6
C1C[C@H]2CCC[C@]23COCC[C@@H]3C1: 2.9
C1C[C@H]2CCC[C@@]23COCC[C@@H]3C1: 18.1

### C8H14O3

CO[C@](O)(C[C@H]1CO1)C1CC1: 0.0
CO[C@](O)(C[C@@H]1CO1)C1CC1: 1.9